Bonds broken and formed (calculated, isolated molecules, 298.15 K, bond dissociation enthalpies in kcal/mol, from a machine-learned potential, ±0.5 kcal/mol)

CCC=N + bromine, BrBr → CCC=NBr + hydrogen bromide, Br; broken N-H in CCC=N 89.2, Br-Br in bromine, BrBr 46.0; formed N-Br in CCC=NBr 44.2, H-Br in hydrogen bromide, Br 87.2; ΔH 135.2 - 131.4 = 3.8 kcal/mol

COC(N)C(=O)NCC=O + chlorine, ClCl → NC(OCCl)C(=O)NCC=O + hydrogen chloride, Cl; broken C-H in COC(N)C(=O)NCC=O 97.0, Cl-Cl in chlorine, ClCl 57.8; formed C-Cl in NC(OCCl)C(=O)NCC=O 82.8, H-Cl in hydrogen chloride, Cl 103.0; ΔH 154.8 - 185.8 = -31.0 kcal/mol

CC=NC(=O)C[SiH3] + hydrogen sulfide, S → O=C(S)C[SiH3] + CC=N; broken C-N in CC=NC(=O)C[SiH3] 76.4, S-H in hydrogen sulfide, S 90.9; formed C-S in O=C(S)C[SiH3] 73.3, N-H in CC=N 89.1; ΔH 167.3 - 162.4 = 4.9 kcal/mol